## Bonds broken and formed (calculated, gas phase, 298.15 K, bond dissociation enthalpies in kJ/mol, ±3 kJ/mol)

CC(=O)Nc1cscc1-c1ccccc1 + hydrogen ([H][H]) -> CC(=O)Nc1ccsc1 + benzene (c1ccccc1); broken C-C in CC(=O)Nc1cscc1-c1ccccc1 508.2, H-H in hydrogen ([H][H]) 435.4; formed C-H in CC(=O)Nc1ccsc1 482.8, C-H in benzene (c1ccccc1) 471.0; ΔH 943.6 - 953.8 = -10.2 kJ/mol